Calculated isomers (isolated molecules, 298.15 K)

**C7H8OS (±0.008 eV)**

isomer	ΔH relative to the lowest isomer listed (eV)
C#CCC(=O)/C=C/CS	0.000
C#CCC(=O)/C=C\CS	0.040

**C18H36N2O2SSi (±0.015 eV)**

isomer	ΔH relative to the lowest isomer listed (eV)
C[Si](C)(C)[C@H]1[C@@H]2CCCC[C@]2(CCC2CCCC2)N[C@@H]1S(N)(=O)=O	0.000
C[Si](C)(C)[C@H]1[C@H]2CCCC[C@@]2(CCC2CCCC2)N[C@H]1S(N)(=O)=O	0.237
C[Si](C)(C)[C@H]1[C@@H](S(N)(=O)=O)N[C@@]2(CCC3CCCC3)CCCC[C@H]12	0.326
C[Si](C)(C)[C@H]1[C@H]2CCCC[C@]2(CCC2CCCC2)N[C@H]1S(N)(=O)=O	0.397

**C7H13N (±0.008 eV)**

isomer	ΔH relative to the lowest isomer listed (eV)
CC[N@]1C[C@H]1C1CC1	0.000
CC[N@]1C[C@@H]1C1CC1	0.160

**C10H14OS (±0.02 eV)**

isomer	ΔH relative to the lowest isomer listed (eV)
CC(C)CC(=O)Cc1cccs1	0.000
CC(C)/C=C(\O)Cc1cccs1	0.455
CC(C)[C@H](O)/C=C/c1cccs1	0.505
CC#CCSC(=O)CC1CCC1	2.196
CC#CCC(=O)SCC1CCC1	2.199
C#CCCOC(=S)CC1CCC1	2.835
C#CCCC(=S)OCC1CCC1	2.836
C[S@](=O)/C=C/C=C/C=C/C1CC1	2.945

**C15H20O2 (±0.012 eV)**

isomer	ΔH relative to the lowest isomer listed (eV)
CC(=O)O[C@H]1CCC[C@@H](Cc2ccccc2)C1	0.000
CC(=O)O[C@H]1CCC[C@H](Cc2ccccc2)C1	0.017

**C6H13NS (±0.016 eV)**

isomer	ΔH relative to the lowest isomer listed (eV)
C1CCNCSCC1	0.000
C=CCC[C@H](N)SC	0.181
C=CC[C@H](N)CSC	0.197